## Computed vibrations of CCc1cnccc1N, C7H10N2 (isolated molecules, harmonic)

Harmonic vibrations (cm^-1): 94, 128, 206, 222, 323, 341, 352, 416, 468, 529, 556, 599, 620, 762, 770, 798, 834, 873, 943, 983, 989, 1057, 1072, 1094, 1110, 1216, 1233, 1273, 1301, 1332, 1351, 1371, 1416, 1454, 1500, 1506, 1520, 1536, 1626, 1643, 1670, 3016, 3041, 3077, 3120, 3124, 3147, 3168, 3186, 3577, 3684
Zero-point energy: 4.416 eV
Entropy at 298.15 K (vibrations below 60 cm^-1 counted as 60): 371.8 J/(mol K)
Rotational constants (GHz): 2.704, 1.452, 1.022